# Calculated vibrations (isolated molecules, harmonic)

## CS[C@H]1CC[C@@]2(NCc3cnccn3)c3cccnc3S[C@H]2C1, C17H20N4S2

Vibrational wavenumbers, cm⁻¹: 18, 27, 32, 50, 73, 81, 94, 113, 128, 153, 172, 183, 210, 240, 245, 266, 301, 316, 365, 373, 376, 405, 417, 427, 463, 482, 490, 514, 551, 565, 590, 602, 627, 680, 693, 709, 748, 766, 771, 776, 788, 808, 819, 845, 874, 885, 903, 949, 956, 961, 972, 980, 987, 990, 991, 1008, 1020, 1038, 1053, 1069, 1077, 1082, 1099, 1116, 1125, 1137, 1148, 1157, 1178, 1197, 1202, 1210, 1223, 1245, 1252, 1269, 1274, 1289, 1292, 1299, 1328, 1333, 1345, 1359, 1365, 1371, 1384, 1388, 1430, 1442, 1475, 1482, 1484, 1493, 1499, 1501, 1503, 1512, 1522, 1582, 1608, 1625, 1629, 2962, 3034, 3039, 3041, 3043, 3054, 3068, 3085, 3086, 3098, 3102, 3127, 3144, 3174, 3175, 3178, 3181, 3196, 3212, 3490
Zero-point energy: 220.2 kcal/mol
Entropy at 298.15 K (vibrations below 60 cm^-1 counted as 60): 620.5 J/(mol K)
Rotational constants (GHz): 0.310, 0.143, 0.117

## O=C(O)c1cccc2ccc(C(F)(F)F)cc12, C12H7F3O2

Vibrational wavenumbers, cm⁻¹: 20, 20, 64, 115, 121, 180, 220, 226, 275, 330, 365, 381, 407, 430, 481, 499, 519, 571, 575, 585, 610, 614, 645, 687, 726, 750, 768, 775, 820, 859, 865, 877, 954, 956, 984, 1003, 1017, 1086, 1106, 1151, 1170, 1172, 1197, 1211, 1232, 1244, 1291, 1346, 1366, 1386, 1406, 1411, 1482, 1507, 1554, 1627, 1644, 1683, 1791, 3182, 3186, 3206, 3208, 3231, 3263, 3777
Zero-point energy: 104.9 kcal/mol
Entropy at 298.15 K (vibrations below 60 cm^-1 counted as 60): 483.5 J/(mol K)
Rotational constants (GHz): 0.786, 0.321, 0.238

## C#CC/C=N/CNC(C)=O, C7H10N2O

Vibrational wavenumbers, cm⁻¹: 26, 30, 58, 70, 92, 156, 226, 261, 319, 334, 376, 451, 458, 551, 568, 630, 646, 661, 671, 828, 879, 958, 998, 1007, 1057, 1060, 1086, 1120, 1157, 1237, 1275, 1307, 1314, 1393, 1404, 1419, 1466, 1477, 1495, 1496, 1546, 1721, 1753, 2179, 3042, 3046, 3056, 3058, 3113, 3121, 3132, 3166, 3464, 3655
Zero-point energy: 101.6 kcal/mol
Entropy at 298.15 K (vibrations below 60 cm^-1 counted as 60): 448.2 J/(mol K)
Rotational constants (GHz): 3.509, 0.531, 0.501

## Nc1ccc(C(=C=O)CCF)cc1, C10H10FNO

Vibrational wavenumbers, cm⁻¹: 27, 57, 74, 109, 111, 160, 233, 263, 293, 314, 363, 407, 414, 430, 464, 505, 548, 624, 652, 658, 726, 736, 799, 825, 836, 846, 946, 964, 1002, 1032, 1056, 1082, 1095, 1102, 1151, 1208, 1235, 1272, 1306, 1312, 1317, 1318, 1365, 1407, 1430, 1474, 1500, 1528, 1561, 1628, 1658, 1676, 2167, 3051, 3066, 3098, 3127, 3162, 3173, 3182, 3194, 3566, 3668
Zero-point energy: 113.7 kcal/mol
Entropy at 298.15 K (vibrations below 60 cm^-1 counted as 60): 463.9 J/(mol K)
Rotational constants (GHz): 1.166, 0.460, 0.344

## COC(=O)OB(O)c1ncsn1, C4H5BN2O4S

Vibrational wavenumbers, cm⁻¹: 31, 50, 75, 102, 134, 156, 168, 201, 300, 312, 394, 481, 509, 570, 622, 672, 678, 721, 759, 809, 817, 852, 878, 926, 958, 1031, 1135, 1189, 1191, 1233, 1281, 1317, 1331, 1432, 1453, 1486, 1499, 1502, 1510, 1817, 3070, 3154, 3187, 3235, 3816
Zero-point energy: 70.1 kcal/mol
Entropy at 298.15 K (vibrations below 60 cm^-1 counted as 60): 451.5 J/(mol K)
Rotational constants (GHz): 1.355, 0.559, 0.424